## Enthalpies of homolysis, calculated (isolated molecules, 298.15 K, machine-learned potential, ±2 kJ/mol)

### C=CC=CC(=O)Cc1ccc(C#N)cc1

bond: radicals formed | enthalpy of homolysis (kJ/mol)
- C-C: [CH]=C + [CH]=CC(=O)Cc1ccc(C#N)cc1 | 487
- C-C: [CH]=CC=C + N#Cc1ccc(C[C]=O)cc1 | 411
- C-C: C=CC=C[C]=O + [CH2]c1ccc(C#N)cc1 | 293
- C-C: [CH2]C(=O)C=CC=C + N#Cc1cc[c]cc1 | 405
- C-C: C=CC=CC(=O)Cc1cc[c]cc1 + [C]#N | 560
- C-H: [CH]=CC=CC(=O)Cc1ccc(C#N)cc1 + [H] | 468
- C-H: C=[C]C=CC(=O)Cc1ccc(C#N)cc1 + [H] | 407
- C-H: C=C[C]=CC(=O)Cc1ccc(C#N)cc1 + [H] | 421
- C-H: C=CC=[C]C(=O)Cc1ccc(C#N)cc1 + [H] | 468
- C-H: C=CC=CC(=O)[CH]c1ccc(C#N)cc1 + [H] | 348
- C-H: C=CC=CC(=O)Cc1[c]cc(C#N)cc1 + [H] | 476
- C-H: C=CC=CC(=O)Cc1c[c]c(C#N)cc1 + [H] | 479

### C=CCC(=O)C=CCC

- C-C: [CH]=C + [CH2]C(=O)C=CCC | 393
- C-C: [CH2]C=C + CCC=C[C]=O | 283
- C-C: C=CC[C]=O + [CH]=CCC | 405
- C-C: [CH]=CC(=O)CC=C + [CH2]C | 421
- C-C: [CH2]C=CC(=O)CC=C + [CH3] | 302
- C-H: [CH]=CCC(=O)C=CCC + [H] | 464
- C-H: C=[C]CC(=O)C=CCC + [H] | 451
- C-H: C=C[CH]C(=O)C=CCC + [H] | 335
- C-H: C=CCC(=O)[C]=CCC + [H] | 458
- C-H: C=CCC(=O)C=[C]CC + [H] | 447
- C-H: C=CCC(=O)C=C[CH]C + [H] | 342
- C-H: [CH2]CC=CC(=O)CC=C + [H] | 426